Electron affinities of radicals, calculated (gas phase, 298.15 K, ±0.5 kcal/mol):

radical: anion, electron affinity (kcal/mol)
CC(C)(C)[C](N)C(=O)NCCl: CC(C)(C)[C-](N)C(=O)NCCl, 29.0
CC(C)(C)C(N)C(=O)[N]CCl: CC(C)(C)C(N)C(=O)[N-]CCl, 81.4